Geometry (computed, gas phase, Å, at the energy minimum)

22
C8H10N2O2
O 0.7572 3.2804 0.6872
H 2.3446 1.3094 -0.4570
C 1.7460 -1.2767 -0.6087
C 0.7486 -0.1498 -0.6068
H -1.7403 0.2097 -1.3855
C 1.5060 -2.5184 -0.1952
N -2.6598 -1.4494 2.6439
H 2.2814 -3.2688 -0.2304
H 0.4812 0.0876 -1.6385
H -0.3994 -0.8582 1.0147
C -1.7108 -0.2250 -0.3969
H 2.7294 -1.0181 -0.9849
H -3.8160 -0.2113 -0.1620
C -2.8634 -0.4470 0.2782
C -2.8064 -0.9971 1.5838
H 0.5364 -2.8186 0.1761
O -0.2890 2.4425 -1.1060
C 1.3755 1.1048 0.0047
H 0.1853 4.0246 0.4585
N -0.4729 -0.5095 0.0708
H 1.5530 0.9712 1.0713
C 0.5134 2.3176 -0.2174

Structure: C=C[C@H](CC(=O)O)N/C=C\C#N

22
C8H11NO2
C -0.1034 -0.9996 0.6339
H -2.0500 -1.0547 1.5193
H -1.4255 0.1105 3.6164
H 0.2133 0.3547 2.9727
N -0.0778 0.0496 -0.2476
C 1.4142 -1.4157 -0.9867
C 0.8044 -1.9336 0.1908
H -0.5198 0.9365 -0.0686
C -1.0020 -0.9980 1.8239
C 0.8508 -0.1849 -1.2249
H -1.0576 1.2082 -2.6871
O -1.3035 1.3553 1.9616
C -0.8377 0.2272 2.7029
H 1.0045 -2.8815 0.6608
C 1.0674 0.7834 -2.3065
O 0.7259 2.1452 -2.0025
H 2.1676 -1.8899 -1.5921
H 0.0818 1.8078 -4.0017
H 1.9948 0.6656 -2.8533
C -0.0460 1.4507 -2.9878
H -1.1135 2.1508 2.4605
H -0.7879 -1.8875 2.4160

Structure: OCCc1ccc([C@H]2CO2)[nH]1

28
C13H13NO
H 1.0414 1.3638 -2.7737
H -3.0417 0.5471 -0.8978
H -2.8520 0.0195 0.7752
C -0.7629 -1.7378 0.3255
H 0.3319 3.6169 -2.0479
N 1.4503 -1.8812 -0.7968
C 0.5664 -2.0349 0.2840
H 0.2126 4.1555 0.3651
C 0.9710 1.5959 -1.7183
C 0.8851 -2.6869 1.5215
H 1.4580 0.1718 1.3186
H -2.5005 -1.8635 -0.8582
C 1.2108 0.9226 0.5821
H 0.8044 2.4341 2.0414
H 1.8446 -3.0684 1.8220
C -2.3273 0.1707 -0.1667
H -0.5206 -3.0806 3.2069
C 0.5758 2.8651 -1.3108
C -0.2669 -2.7111 2.2308
C 1.2697 0.6082 -0.7787
C 0.8401 2.1974 0.9875
C 1.6986 -0.7218 -1.2704
H -1.1667 -0.9833 -1.5819
O -1.2824 -2.1533 1.5221
C 0.5098 3.1672 0.0442
H 2.3204 -0.7020 -2.1642
C -1.7086 -1.1404 -0.6489
H -1.5613 0.9293 -0.0125

Structure: CCc1occc1/N=C\c1ccccc1

22
C8H12O2
H 0.9217 -2.5029 -0.0065
H 1.8727 -2.4936 -1.5031
C 1.9519 -0.3004 0.9701
H 2.4779 0.6368 1.1235
C -0.0814 -1.6053 -1.7021
H -0.5625 -2.5321 -2.0130
H -3.1050 0.1952 1.3366
H -0.2205 2.9774 1.6183
C 1.1808 -1.9181 -0.8879
H 0.9382 -0.2338 1.3715
H -0.1476 1.9716 0.1532
H -1.4461 3.1716 0.3445
H 2.4571 -1.1082 1.5010
C -0.8121 2.4539 0.8738
C 1.8716 -0.6221 -0.4946
C -1.6922 -0.1054 -0.1967
C -1.0108 -0.7961 -0.9145
H 0.2062 -1.0603 -2.6009
H -3.0597 1.4658 0.1078
O 2.3040 0.1192 -1.3499
O -1.6000 1.5064 1.5682
C -2.4444 0.7803 0.7007

Structure: COCC#CCCC(C)=O

16
C4H10O2
H -1.8818 0.0407 1.2022
C 0.6409 -1.4801 -0.5050
H -0.9894 -0.2060 -1.1226
O -0.4965 2.0477 0.1472
H 0.0164 -2.0714 0.1622
H -0.9382 0.9423 2.3886
O 0.8181 0.6228 -1.7000
H -0.4783 -0.7138 1.9827
C 0.0074 0.7671 0.4850
C -0.8752 0.2165 1.5812
H 0.7365 -2.0277 -1.4426
H -0.0383 2.3126 -0.6556
C 0.0378 -0.1129 -0.7535
H 0.7679 0.1830 -2.5498
H 1.6332 -1.3796 -0.0664
H 1.0395 0.8588 0.8465

Structure: C[C@H](O)[C@H](C)O